Electron affinities of radicals (calculated, gas phase, 298.15 K, machine-learned potential, ±2 kJ/mol)

| radical | anion | electron affinity (kJ/mol) |
| --- | --- | --- |
| C=CCOC(=O)[C](N)N | C=CCOC(=O)[C-](N)N | 74.3 |
| COC(=O)[C]1C2CC12 | COC(=O)[C-]1C2CC12 | 108.8 |
| CSCOC(=O)[C](C)N | CSCOC(=O)[C-](C)N | 120.3 |
| FC(F)(F)C1CCC[N]1 | FC(F)(F)C1CCC[N-]1 | 123.7 |
| CON1CC[C](C#N)C1 | CON1CC[C-](C#N)C1 | 134.3 |
| CC(O[O])c1ccco1 | CC(O[O-])c1ccco1 | 140.6 |
| CSCOC(=O)C(C)[NH] | CSCOC(=O)C(C)[NH-] | 146.4 |
| C=CCOC(=O)C([NH])N | C=CCOC(=O)C([NH-])N | 148.1 |
| [O]Cc1ccsc1 | [O-]Cc1ccsc1 | 207.3 |